Bond strengths, calculated (isolated molecules, 298.15 K, some bonds left out, ±0.5 kcal/mol)

C=CCC(C)OOC:

{"bond": "C-H", "radicals_formed": "[CH]=CCC(C)OOC + [H]", "bond_dissociation_enthalpy_kcal_per_mol": 111.1}
{"bond": "C-H", "radicals_formed": "C=[C]CC(C)OOC + [H]", "bond_dissociation_enthalpy_kcal_per_mol": 107.8}
{"bond": "C-H", "radicals_formed": "[CH2]C(CC=C)OOC + [H]", "bond_dissociation_enthalpy_kcal_per_mol": 102.6}
{"bond": "C-C", "radicals_formed": "[CH]=C + [CH2]C(C)OOC", "bond_dissociation_enthalpy_kcal_per_mol": 101.6}
{"bond": "C-H", "radicals_formed": "C=C[CH]C(C)OOC + [H]", "bond_dissociation_enthalpy_kcal_per_mol": 86.9}
{"bond": "C-O", "radicals_formed": "C=CC[CH]C + CO[O]", "bond_dissociation_enthalpy_kcal_per_mol": 70.5}
{"bond": "C-O", "radicals_formed": "C=CCC(C)O[O] + [CH3]", "bond_dissociation_enthalpy_kcal_per_mol": 66.2}
{"bond": "O-O", "radicals_formed": "C=CCC(C)[O] + C[O]", "bond_dissociation_enthalpy_kcal_per_mol": 39.7}

CC(C)n1nnc(C(=O)O)n1:

{"bond": "O-H", "radicals_formed": "CC(C)n1nnc(C([O])=O)n1 + [H]", "bond_dissociation_enthalpy_kcal_per_mol": 110.9}
{"bond": "C-O", "radicals_formed": "CC(C)n1nnc([C]=O)n1 + [OH]", "bond_dissociation_enthalpy_kcal_per_mol": 109.7}
{"bond": "C-C", "radicals_formed": "CC(C)n1n[c]nn1 + O=[C]O", "bond_dissociation_enthalpy_kcal_per_mol": 109.6}
{"bond": "C-N", "radicals_formed": "C[CH]C + O=C(O)C1=N[N]N=N1", "bond_dissociation_enthalpy_kcal_per_mol": 106.9}
{"bond": "C-H", "radicals_formed": "[CH2]C(C)n1nnc(C(=O)O)n1 + [H]", "bond_dissociation_enthalpy_kcal_per_mol": 103.9}
{"bond": "C-C", "radicals_formed": "[CH3] + C[CH]n1nnc(C(=O)O)n1", "bond_dissociation_enthalpy_kcal_per_mol": 85.1}

CC(=O)Nc1ccc2nc(S)[nH]c2c1:

{"bond": "C-H", "radicals_formed": "CC(=O)Nc1c[c]c2nc(S)[nH]c2c1 + [H]", "bond_dissociation_enthalpy_kcal_per_mol": 114.7}
{"bond": "C-H", "radicals_formed": "CC(=O)Nc1[c]c2[nH]c(S)nc2cc1 + [H]", "bond_dissociation_enthalpy_kcal_per_mol": 114.2}
{"bond": "C-H", "radicals_formed": "CC(=O)Nc1[c]cc2nc(S)[nH]c2c1 + [H]", "bond_dissociation_enthalpy_kcal_per_mol": 113.3}
{"bond": "C-N", "radicals_formed": "CC([NH])=O + Sc1nc2cc[c]cc2[nH]1", "bond_dissociation_enthalpy_kcal_per_mol": 110.5}
{"bond": "C-H", "radicals_formed": "[CH2]C(=O)Nc1ccc2nc(S)[nH]c2c1 + [H]", "bond_dissociation_enthalpy_kcal_per_mol": 97.7}
{"bond": "N-H", "radicals_formed": "CC(=O)[N]c1ccc2nc(S)[nH]c2c1 + [H]", "bond_dissociation_enthalpy_kcal_per_mol": 94.1}
{"bond": "C-S", "radicals_formed": "CC(=O)Nc1ccc2n[c][nH]c2c1 + [SH]", "bond_dissociation_enthalpy_kcal_per_mol": 91.8}
{"bond": "N-H", "radicals_formed": "CC(=O)Nc1ccc2c(c1)[N]C(S)=N2 + [H]", "bond_dissociation_enthalpy_kcal_per_mol": 91.3}
{"bond": "C-C", "radicals_formed": "[CH3] + O=[C]Nc1ccc2nc(S)[nH]c2c1", "bond_dissociation_enthalpy_kcal_per_mol": 88.0}
{"bond": "C-N", "radicals_formed": "C[C]=O + [NH]c1ccc2nc(S)[nH]c2c1", "bond_dissociation_enthalpy_kcal_per_mol": 81.6}
{"bond": "S-H", "radicals_formed": "CC(=O)Nc1ccc2nc([S])[nH]c2c1 + [H]", "bond_dissociation_enthalpy_kcal_per_mol": 77.3}